Computed reaction energies (isolated molecules, 298.15 K, ±0.6 kcal/mol):

| reaction | heat of reaction (kcal/mol) | ΔG (kcal/mol) |
| --- | --- | --- |
| CSCC=CCC(C)C + methane (C) = C=CCSC + CCC(C)C | 5.8 | 3.8 |
| CSCC=CCC(C)C + hydrogen ([H][H]) = CSCCCCC(C)C | -26.1 | -17.5 |
| CSCC=CCC(C)C + chlorine (ClCl) = CSCC=CCC(C)(C)Cl + hydrogen chloride (Cl) | -33.7 | -32.5 |
| CSCC=CCC(C)C + hydrogen chloride (Cl) = CSCC(Cl)CCC(C)C | -14.4 | -2.9 |
| COC1=CCCC1 + hydrogen bromide (Br) = COC1(Br)CCCC1 | -15.8 | -5.0 |
| COC1=CCCC1 + bromine (BrBr) = COC1(Br)CCCC1Br | -28.0 | -16.5 |
| COC1=CCCC1 + chlorine (ClCl) = COC1=CCCC1Cl + hydrogen chloride (Cl) | -30.6 | -30.1 |
| COC1=CCCC1 + water (O) = COC1CCCC1O | -5.4 | 5.5 |
| C=COC(=O)CC=O + methylamine (CN) = C=COC(=O)CC=NC + water (O) | -6.5 | -4.9 |
| C=COC(=O)CC=O + hydrogen bromide (Br) = O=CCC(=O)OCCBr | -15.9 | -5.0 |
| C=COC(=O)CC=O + hydrogen chloride (Cl) = O=CCC(=O)OCCCl | -14.1 | -2.9 |
| C=COC(=O)CC=O + hydrogen ([H][H]) = C=COC(=O)CCO | -21.5 | -11.9 |
| FC(F)C1=NNCC1 + chlorine (ClCl) = FC(F)(Cl)C1=NNCC1 + hydrogen chloride (Cl) | -27.3 | -26.4 |
| FC(F)C1=NNCC1 + methane (C) = CC1=NNCC1 + FCF | 5.1 | 3.5 |
| FC(F)C1=NNCC1 + hydrogen ([H][H]) = FC(F)C1CCNN1 | -13.2 | -4.3 |
| FC(F)C1=NNCC1 + chlorine (ClCl) = FC(F)C1=NNC(Cl)C1 + hydrogen chloride (Cl) | -33.1 | -32.5 |
| [SiH3]C(Cl)Cl + chlorine (ClCl) = [SiH3]C(Cl)(Cl)Cl + hydrogen chloride (Cl) | -24.4 | -23.0 |
| [SiH3]C(Cl)Cl + water (O) = OC([SiH3])Cl + hydrogen chloride (Cl) | 2.0 | 2.5 |
| CSCNCCO + methane (C) = CCNCSC + methanol (CO) | 6.6 | 4.3 |
| CSCNCCO + methane (C) = ethanol (CCO) + CNCSC | 5.5 | 3.1 |
| CSCNCCO = C=CNCSC + water (O) | 4.9 | -6.3 |
| CSCNCCO + hydrogen peroxide (OO) = CS(=O)CNCCO + water (O) | -52.3 | -50.0 |
| O=CCCCC[N+](=O)[O-] + hydrogen cyanide (C#N) = N#CC(O)CCCC[N+](=O)[O-] | -12.1 | -0.6 |
| O=CCCCC[N+](=O)[O-] + methane (C) = acetaldehyde (CC=O) + CCCC[N+](=O)[O-] | 2.8 | 0.3 |
| O=CCCCC[N+](=O)[O-] + chlorine (ClCl) = O=CCC(Cl)CC[N+](=O)[O-] + hydrogen chloride (Cl) | -29.3 | -28.1 |
| O=CCCCC[N+](=O)[O-] + hydrogen peroxide (OO) = O=C(O)CCCC[N+](=O)[O-] + water (O) | -88.8 | -87.4 |
| NC1CCCC(CO)N1 = C=C1CCCC(N)N1 + water (O) | 5.0 | -6.5 |
| NC1CCCC(CO)N1 + chlorine (ClCl) = NC1(Cl)CCCC(CO)N1 + hydrogen chloride (Cl) | -38.2 | -37.6 |
| NC1CCCC(CO)N1 = NC1CCCC(C=O)N1 + hydrogen ([H][H]) | 19.5 | 10.6 |
| NC1CCCC(CO)N1 + chlorine (ClCl) = NC1CCCC(C(O)Cl)N1 + hydrogen chloride (Cl) | -35.7 | -34.8 |
| CNc1coc(Cl)n1 + chlorine (ClCl) = ClCNc1coc(Cl)n1 + hydrogen chloride (Cl) | -31.5 | -30.9 |
| CNc1coc(Cl)n1 + chlorine (ClCl) = CNc1nc(Cl)oc1Cl + hydrogen chloride (Cl) | -23.8 | -23.9 |
| CNc1coc(Cl)n1 + nitric acid (O[N+](=O)[O-]) = CNc1nc(Cl)oc1[N+](=O)[O-] + water (O) | -29.0 | -28.2 |
| COCN1CC1C1CC1 + chlorine (ClCl) = COCN1CC1C1(Cl)CC1 + hydrogen chloride (Cl) | -30.2 | -29.5 |
| COCN1CC1C1CC1 + hydrogen ([H][H]) = COCN1CC1C(C)C | -37.7 | -29.9 |
| COCN1CC1C1CC1 + hydrogen ([H][H]) = CCCC1CN1COC | -35.8 | -28.4 |
| COCN1CC1C1CC1 + chlorine (ClCl) = COCN1CC1(Cl)C1CC1 + hydrogen chloride (Cl) | -29.9 | -29.2 |
| O=CCC=CCF + bromine (BrBr) = O=CCC(Br)C(Br)CF | -28.1 | -15.7 |
| O=CCC=CCF + hydrogen chloride (Cl) = O=CCCC(Cl)CF | -17.1 | -5.6 |
| O=CCC=CCF + chlorine (ClCl) = O=CCC=CC(F)Cl + hydrogen chloride (Cl) | -31.0 | -30.3 |
| O=CCC=CCF + hydrogen ([H][H]) = O=CCCCCF | -31.0 | -21.8 |
| NC1CCN(S)C(=O)C1 + chlorine (ClCl) = NC1(Cl)CCN(S)C(=O)C1 + hydrogen chloride (Cl) | -36.2 | -35.4 |